Computed conformers (gas phase, atoms numbered as in the SMILES, hydrogens last, machine-learned potential, ±0.1 kcal/mol)

C=Cc1cccc(/C=C\CC(=O)O)c1

conformer,shape,energy above the lowest (kcal/mol)
1,C1-C2-C3-C4 8°; C6-C7-C8-C9 141°; C8-C9-C10-C11 105°; C9-C10-C11-O12 -104°; C10-C11-O13-H25 -177°,0.00
2,C1-C2-C3-C4 -2°; C6-C7-C8-C9 40°; C8-C9-C10-C11 -106°; C9-C10-C11-O12 102°; C10-C11-O13-H25 177°,0.29
3,C1-C2-C3-C4 177°; C6-C7-C8-C9 40°; C8-C9-C10-C11 -105°; C9-C10-C11-O12 104°; C10-C11-O13-H25 177°,0.35
4,C1-C2-C3-C4 9°; C6-C7-C8-C9 -134°; C8-C9-C10-C11 -105°; C9-C10-C11-O12 27°; C10-C11-O13-H25 -177°,0.68
5,C1-C2-C3-C4 -2°; C6-C7-C8-C9 -139°; C8-C9-C10-C11 -117°; C9-C10-C11-O12 -90°; C10-C11-O13-H25 -177°,0.87

C=C[C@@H](C(F)F)[S@@](C)=O

conformer,shape,energy above the lowest (kcal/mol)
1,C1-C2-C3-C4 128°; C2-C3-C4-F5 -64°; C2-C3-S7-C8 73°,0.00
2,C1-C2-C3-C4 152°; C2-C3-C4-F5 -61°; C2-C3-S7-C8 -43°,1.31
3,C1-C2-C3-C4 150°; C2-C3-C4-F5 63°; C2-C3-S7-C8 -47°,1.71
4,C1-C2-C3-C4 125°; C2-C3-C4-F5 -167°; C2-C3-S7-C8 170°,1.81
5,C1-C2-C3-C4 -9°; C2-C3-C4-F5 68°; C2-C3-S7-C8 -55°,2.37

C#C[C@@H]1CCC[C@@H](C(N)=O)N1

conformer,shape,energy above the lowest (kcal/mol)
1,C6-C7-C8-N9 101°; C7-C8-N9-H21 -8°; C2 on C3 axial; C8 on C7 equatorial,0.00
2,C6-C7-C8-N9 -22°; C7-C8-N9-H21 14°; C2 on C3 axial; C8 on C7 equatorial,2.00
3,C6-C7-C8-N9 -43°; C7-C8-N9-H21 -170°; C2 on C3 equatorial; C8 on C7 axial,3.41
4,C6-C7-C8-N9 -176°; C7-C8-N9-H21 18°; C2 on C3 equatorial; C8 on C7 axial,5.09
5,C6-C7-C8-N9 139°; C7-C8-N9-H21 177°,5.20

C#C[C@@H]1CCC[C@H](C(N)=O)N1

conformer,shape,energy above the lowest (kcal/mol)
1,C6-C7-C8-N9 -100°; C7-C8-N9-H21 172°; C2 on C3 equatorial; C8 on C7 equatorial,0.00
2,C6-C7-C8-N9 -148°; C7-C8-N9-H21 -174°; C2 on C3 equatorial; C8 on C7 equatorial,0.60
3,C6-C7-C8-N9 136°; C7-C8-N9-H21 17°; C2 on C3 equatorial; C8 on C7 equatorial,3.41